Computed geometry and vibrations of CCOC[Si@](C)(CC)[C@]1(/C=N/O)[C@H](C(F)F)CC[C@@H]2O[C@@]21C, C15H27F2NO3Si (isolated molecules, Å, at the energy minimum)

Harmonic vibrations (cm^-1): 37, 42, 50, 67, 70, 75, 86, 106, 116, 117, 130, 142, 146, 163, 181, 190, 200, 211, 217, 228, 241, 247, 254, 264, 270, 283, 294, 313, 347, 362, 363, 377, 396, 407, 435, 445, 470, 508, 553, 606, 626, 643, 677, 708, 725, 733, 738, 767, 787, 815, 822, 830, 852, 873, 894, 903, 937, 944, 975, 984, 986, 997, 1015, 1030, 1038, 1042, 1065, 1095, 1097, 1100, 1123, 1136, 1152, 1162, 1166, 1185, 1189, 1234, 1251, 1254, 1267, 1276, 1281, 1292, 1301, 1305, 1311, 1320, 1342, 1344, 1389, 1396, 1400, 1412, 1414, 1420, 1430, 1432, 1438, 1464, 1472, 1473, 1477, 1484, 1492, 1493, 1501, 1505, 1508, 1510, 1517, 1518, 1534, 1682, 2967, 2982, 3010, 3018, 3031, 3032, 3033, 3035, 3045, 3047, 3054, 3074, 3081, 3096, 3104, 3109, 3110, 3117, 3122, 3127, 3131, 3132, 3134, 3138, 3145, 3149, 3841
Zero-point energy: 1082 kJ/mol
Entropy at 298.15 K (vibrations below 60 cm^-1 counted as 60): 710.4 J/(mol K)
Rotational constants (GHz): 0.320, 0.216, 0.201

49
CCOC[Si@](C)(CC)[C@]1(/C=N/O)[C@H](C(F)F)CC[C@@H]2O[C@@]21C
C 2.663 0.617 -3.949
C 2.503 1.372 -2.653
O 1.325 0.915 -2.014
C 1.085 1.589 -0.782
Si -0.548 1.004 -0.026
C -1.841 1.231 -1.357
C -0.895 2.114 1.445
C -0.913 3.602 1.072
C -0.365 -0.897 0.370
C -0.372 -1.574 -0.977
N -1.162 -2.541 -1.230
O -0.984 -2.979 -2.556
C -1.447 -1.512 1.293
C -2.869 -1.247 0.845
F -3.276 0.005 1.220
F -3.706 -2.117 1.476
C -1.273 -1.123 2.759
C -0.002 -1.743 3.311
C 1.170 -1.484 2.416
O 1.380 -0.123 2.008
C 1.031 -1.104 1.003
C 2.182 -1.463 0.097
H 2.746 -0.452 -3.759
H 1.803 0.787 -4.594
H 3.560 0.947 -4.471
H 3.363 1.210 -1.992
H 2.423 2.451 -2.831
H 1.011 2.670 -0.966
H 1.926 1.444 -0.091
H -1.839 2.273 -1.683
H -1.617 0.619 -2.231
H -2.845 0.995 -1.009
H -1.860 1.837 1.869
H -0.141 1.926 2.211
H 0.064 3.945 0.731
H -1.632 3.810 0.279
H -1.190 4.213 1.930
H 0.298 -1.208 -1.751
H -1.626 -3.688 -2.627
H -1.342 -2.599 1.216
H -3.031 -1.344 -0.224
H -2.133 -1.474 3.329
H -1.234 -0.041 2.862
H 0.217 -1.363 4.310
H -0.122 -2.827 3.398
H 2.090 -1.993 2.690
H 3.101 -1.452 0.681
H 2.280 -0.765 -0.732
H 2.043 -2.462 -0.317